**Reaction energies (computed, gas phase, 298.15 K, ±0.6 kcal/mol)**

{"reaction": "Nc1cocc1C(F)(F)F + ClCl -> Nc1c(C(F)(F)F)coc1Cl + Cl", "type": "chlorination of the aromatic ring", "heat_of_reaction_kcal_per_mol": -26.9, "delta_g_kcal_per_mol": -26.5}
{"reaction": "Nc1cocc1C(F)(F)F + ClCl -> Nc1coc(Cl)c1C(F)(F)F + Cl", "type": "chlorination of the aromatic ring", "heat_of_reaction_kcal_per_mol": -24.7, "delta_g_kcal_per_mol": -24.0}
{"reaction": "Nc1cocc1C(F)(F)F + O[N+](=O)[O-] -> Nc1c(C(F)(F)F)coc1[N+](=O)[O-] + O", "type": "nitration of the aromatic ring with nitric acid", "heat_of_reaction_kcal_per_mol": -30.2, "delta_g_kcal_per_mol": -28.5}
{"reaction": "Nc1cocc1C(F)(F)F + C -> Cc1cocc1N + FC(F)F", "type": "exchange of groups with methane", "heat_of_reaction_kcal_per_mol": 5.2, "delta_g_kcal_per_mol": 3.2}
{"reaction": "Nc1cocc1Cl + O[N+](=O)[O-] -> Nc1coc([N+](=O)[O-])c1Cl + O", "type": "nitration of the aromatic ring with nitric acid", "heat_of_reaction_kcal_per_mol": -23.4, "delta_g_kcal_per_mol": -22.1}
{"reaction": "Nc1cocc1Cl + O[N+](=O)[O-] -> Nc1c(Cl)coc1[N+](=O)[O-] + O", "type": "nitration of the aromatic ring with nitric acid", "heat_of_reaction_kcal_per_mol": -31.4, "delta_g_kcal_per_mol": -29.6}
{"reaction": "Nc1cocc1Cl + ClCl -> Nc1c(Cl)coc1Cl + Cl", "type": "chlorination of the aromatic ring", "heat_of_reaction_kcal_per_mol": -27.2, "delta_g_kcal_per_mol": -26.8}
{"reaction": "Nc1cocc1Cl + ClCl -> Nc1coc(Cl)c1Cl + Cl", "type": "chlorination of the aromatic ring", "heat_of_reaction_kcal_per_mol": -26.3, "delta_g_kcal_per_mol": -25.9}
{"reaction": "Nc1cocc1O + O[N+](=O)[O-] -> Nc1c(O)coc1[N+](=O)[O-] + O", "type": "nitration of the aromatic ring with nitric acid", "heat_of_reaction_kcal_per_mol": -31.7, "delta_g_kcal_per_mol": -29.7}
{"reaction": "Nc1cocc1O + O[N+](=O)[O-] -> Nc1coc([N+](=O)[O-])c1O + O", "type": "nitration of the aromatic ring with nitric acid", "heat_of_reaction_kcal_per_mol": -32.7, "delta_g_kcal_per_mol": -30.4}
{"reaction": "Nc1cocc1O + ClCl -> Nc1coc(Cl)c1O + Cl", "type": "chlorination of the aromatic ring", "heat_of_reaction_kcal_per_mol": -27.0, "delta_g_kcal_per_mol": -26.3}
{"reaction": "Nc1cocc1O + ClCl -> Nc1c(O)coc1Cl + Cl", "type": "chlorination of the aromatic ring", "heat_of_reaction_kcal_per_mol": -27.8, "delta_g_kcal_per_mol": -27.4}
{"reaction": "Nc1cocc1S + ClCl -> Nc1c(S)coc1Cl + Cl", "type": "chlorination of the aromatic ring", "heat_of_reaction_kcal_per_mol": -27.4, "delta_g_kcal_per_mol": -27.0}
{"reaction": "Nc1cocc1S + ClCl -> Nc1coc(Cl)c1S + Cl", "type": "chlorination of the aromatic ring", "heat_of_reaction_kcal_per_mol": -26.7, "delta_g_kcal_per_mol": -26.3}
{"reaction": "Nc1cocc1S + O[N+](=O)[O-] -> Nc1coc([N+](=O)[O-])c1S + O", "type": "nitration of the aromatic ring with nitric acid", "heat_of_reaction_kcal_per_mol": -26.1, "delta_g_kcal_per_mol": -24.5}
{"reaction": "Nc1cocc1S + O[N+](=O)[O-] -> Nc1c(S)coc1[N+](=O)[O-] + O", "type": "nitration of the aromatic ring with nitric acid", "heat_of_reaction_kcal_per_mol": -31.9, "delta_g_kcal_per_mol": -30.2}
{"reaction": "Nc1cocc1[N+](=O)[O-] + 3 [H][H] -> Nc1cocc1N + 2 O", "type": "reduction of the nitro group with hydrogen", "heat_of_reaction_kcal_per_mol": -106.9, "delta_g_kcal_per_mol": -103.8}
{"reaction": "Nc1cocc1[N+](=O)[O-] + ClCl -> Nc1c([N+](=O)[O-])coc1Cl + Cl", "type": "chlorination of the aromatic ring", "heat_of_reaction_kcal_per_mol": -26.5, "delta_g_kcal_per_mol": -26.1}
{"reaction": "Nc1cocc1[N+](=O)[O-] + O[N+](=O)[O-] -> Nc1coc([N+](=O)[O-])c1[N+](=O)[O-] + O", "type": "nitration of the aromatic ring with nitric acid", "heat_of_reaction_kcal_per_mol": -15.8, "delta_g_kcal_per_mol": -14.5}
{"reaction": "Nc1cocc1[N+](=O)[O-] + ClCl -> Nc1coc(Cl)c1[N+](=O)[O-] + Cl", "type": "chlorination of the aromatic ring", "heat_of_reaction_kcal_per_mol": -24.0, "delta_g_kcal_per_mol": -23.6}
{"reaction": "O=C(O)c1cocc1C(F)(F)F + O[N+](=O)[O-] -> O=C(O)c1c(C(F)(F)F)coc1[N+](=O)[O-] + O", "type": "nitration of the aromatic ring with nitric acid", "heat_of_reaction_kcal_per_mol": -16.3, "delta_g_kcal_per_mol": -14.2}
{"reaction": "O=C(O)c1cocc1C(F)(F)F + CO -> COC(=O)c1cocc1C(F)(F)F + O", "type": "esterification with methanol", "heat_of_reaction_kcal_per_mol": -5.4, "delta_g_kcal_per_mol": -4.2}
{"reaction": "O=C(O)c1cocc1C(F)(F)F + ClCl -> O=C(O)c1c(C(F)(F)F)coc1Cl + Cl", "type": "chlorination of the aromatic ring", "heat_of_reaction_kcal_per_mol": -24.2, "delta_g_kcal_per_mol": -23.5}
{"reaction": "O=C(O)c1cocc1C(F)(F)F + O[N+](=O)[O-] -> O=C(O)c1coc([N+](=O)[O-])c1C(F)(F)F + O", "type": "nitration of the aromatic ring with nitric acid", "heat_of_reaction_kcal_per_mol": -14.8, "delta_g_kcal_per_mol": -13.5}
{"reaction": "O=C(O)c1cocc1Cc1ccccc1 + C -> Cc1ccccc1 + Cc1cocc1C(=O)O", "type": "exchange of groups with methane", "heat_of_reaction_kcal_per_mol": 2.8, "delta_g_kcal_per_mol": -0.4}
{"reaction": "O=C(O)c1cocc1Cc1ccccc1 + O[N+](=O)[O-] -> O=C(O)c1cocc1Cc1ccccc1[N+](=O)[O-] + O", "type": "nitration of the aromatic ring with nitric acid", "heat_of_reaction_kcal_per_mol": -29.3, "delta_g_kcal_per_mol": -26.8}
{"reaction": "O=C(O)c1cocc1Cc1ccccc1 + C -> Cc1cocc1Cc1ccccc1 + O=CO", "type": "exchange of groups with methane", "heat_of_reaction_kcal_per_mol": 10.2, "delta_g_kcal_per_mol": 8.0}
{"reaction": "O=C(O)c1cocc1Cc1ccccc1 + O[N+](=O)[O-] -> O=C(O)c1cocc1Cc1cccc([N+](=O)[O-])c1 + O", "type": "nitration of the aromatic ring with nitric acid", "heat_of_reaction_kcal_per_mol": -31.0, "delta_g_kcal_per_mol": -28.8}
{"reaction": "O=C(O)c1cocc1Cl -> Clc1ccoc1 + O=C=O", "type": "loss of carbon dioxide", "heat_of_reaction_kcal_per_mol": -6.6, "delta_g_kcal_per_mol": -17.1}
{"reaction": "O=C(O)c1cocc1Cl + ClCl -> O=C(O)c1coc(Cl)c1Cl + Cl", "type": "chlorination of the aromatic ring", "heat_of_reaction_kcal_per_mol": -25.5, "delta_g_kcal_per_mol": -25.1}
{"reaction": "O=C(O)c1cocc1Cl + ClCl -> O=C(O)c1c(Cl)coc1Cl + Cl", "type": "chlorination of the aromatic ring", "heat_of_reaction_kcal_per_mol": -24.3, "delta_g_kcal_per_mol": -23.7}
{"reaction": "O=C(O)c1cocc1Cl + CO -> COC(=O)c1cocc1Cl + O", "type": "esterification with methanol", "heat_of_reaction_kcal_per_mol": -5.0, "delta_g_kcal_per_mol": -3.7}
{"reaction": "O=C(O)c1cocc1S + O[N+](=O)[O-] -> O=C(O)c1coc([N+](=O)[O-])c1S + O", "type": "nitration of the aromatic ring with nitric acid", "heat_of_reaction_kcal_per_mol": -25.3, "delta_g_kcal_per_mol": -23.5}
{"reaction": "O=C(O)c1cocc1S -> Sc1ccoc1 + O=C=O", "type": "loss of carbon dioxide", "heat_of_reaction_kcal_per_mol": -2.5, "delta_g_kcal_per_mol": -14.1}
{"reaction": "O=C(O)c1cocc1S + CO -> COC(=O)c1cocc1S + O", "type": "esterification with methanol", "heat_of_reaction_kcal_per_mol": -5.0, "delta_g_kcal_per_mol": -3.8}
{"reaction": "O=C(O)c1cocc1S + ClCl -> O=C(O)c1c(S)coc1Cl + Cl", "type": "chlorination of the aromatic ring", "heat_of_reaction_kcal_per_mol": -24.5, "delta_g_kcal_per_mol": -23.9}
{"reaction": "O=C(O)c1cocc1[N+](=O)[O-] + CN -> CNC(=O)c1cocc1[N+](=O)[O-] + O", "type": "condensation of the acid with methylamine", "heat_of_reaction_kcal_per_mol": -10.4, "delta_g_kcal_per_mol": -10.0}
{"reaction": "O=C(O)c1cocc1[N+](=O)[O-] -> O=[N+]([O-])c1ccoc1 + O=C=O", "type": "loss of carbon dioxide", "heat_of_reaction_kcal_per_mol": -9.2, "delta_g_kcal_per_mol": -20.4}
{"reaction": "O=C(O)c1cocc1[N+](=O)[O-] + CO -> COC(=O)c1cocc1[N+](=O)[O-] + O", "type": "esterification with methanol", "heat_of_reaction_kcal_per_mol": -3.6, "delta_g_kcal_per_mol": -3.1}
{"reaction": "O=C(O)c1cocc1[N+](=O)[O-] + ClCl -> O=C(O)c1c([N+](=O)[O-])coc1Cl + Cl", "type": "chlorination of the aromatic ring", "heat_of_reaction_kcal_per_mol": -23.0, "delta_g_kcal_per_mol": -22.5}
{"reaction": "O=Cc1cocc1C(=O)O + ClCl -> O=Cc1coc(Cl)c1C(=O)O + Cl", "type": "chlorination of the aromatic ring", "heat_of_reaction_kcal_per_mol": -23.8, "delta_g_kcal_per_mol": -23.3}
{"reaction": "O=Cc1cocc1C(=O)O + C -> Cc1cocc1C=O + O=CO", "type": "exchange of groups with methane", "heat_of_reaction_kcal_per_mol": 8.3, "delta_g_kcal_per_mol": 5.3}
{"reaction": "O=Cc1cocc1C(=O)O + NO -> O=C(O)c1cocc1C=NO + O", "type": "oxime formation", "heat_of_reaction_kcal_per_mol": -13.8, "delta_g_kcal_per_mol": -12.9}
{"reaction": "O=Cc1cocc1C(=O)O + CO -> COC(=O)c1cocc1C=O + O", "type": "esterification with methanol", "heat_of_reaction_kcal_per_mol": -3.8, "delta_g_kcal_per_mol": -3.7}
{"reaction": "O=Cc1cocc1C(F)(F)F + NO -> ON=Cc1cocc1C(F)(F)F + O", "type": "oxime formation", "heat_of_reaction_kcal_per_mol": -15.1, "delta_g_kcal_per_mol": -13.3}
{"reaction": "O=Cc1cocc1C(F)(F)F + CO -> COC(O)c1cocc1C(F)(F)F", "type": "addition of methanol to the carbonyl group", "heat_of_reaction_kcal_per_mol": -10.5, "delta_g_kcal_per_mol": 2.3}
{"reaction": "O=Cc1cocc1C(F)(F)F + O[N+](=O)[O-] -> O=Cc1c(C(F)(F)F)coc1[N+](=O)[O-] + O", "type": "nitration of the aromatic ring with nitric acid", "heat_of_reaction_kcal_per_mol": -19.6, "delta_g_kcal_per_mol": -18.1}
{"reaction": "O=Cc1cocc1C(F)(F)F + CN -> CN=Cc1cocc1C(F)(F)F + O", "type": "imine formation with methylamine", "heat_of_reaction_kcal_per_mol": -6.6, "delta_g_kcal_per_mol": -5.3}